Reaction enthalpies from bond strengths, computed (gas phase, 298.15 K, bond dissociation enthalpies in kJ/mol, ±2 kJ/mol)

c1ccc(C2CO2)cc1 + C → CC1CO1 + c1ccccc1; broken C-C in c1ccc(C2CO2)cc1 458.7, C-H in C 438.0; formed C-C in CC1CO1 404.7, C-H in c1ccccc1 471.0; ΔH 896.7 - 875.7 = 21.0 kJ/mol